Conformers, computed (isolated molecules, atoms numbered as in the SMILES, hydrogens last, from a machine-learned potential, ±0.004 eV):

N#CCOCc1ccc(C(F)(F)F)cc1

| conformer | shape | energy above the lowest (eV) |
| --- | --- | --- |
| 1 | C2-C3-O4-C5 60°; C3-O4-C5-C6 62°; O4-C5-C6-C7 -116°; C8-C9-C10-F11 -152° | 0.000 |
| 2 | C2-C3-O4-C5 -67°; C3-O4-C5-C6 178°; O4-C5-C6-C7 -79°; C8-C9-C10-F11 -150° | 0.057 |
| 3 | C2-C3-O4-C5 -178°; C3-O4-C5-C6 69°; O4-C5-C6-C7 44°; C8-C9-C10-F11 -90° | 0.085 |
| 4 | C2-C3-O4-C5 -82°; C3-O4-C5-C6 68°; O4-C5-C6-C7 62°; C8-C9-C10-F11 -31° | 0.086 |
| 5 | C2-C3-O4-C5 -179°; C3-O4-C5-C6 68°; O4-C5-C6-C7 -132°; C8-C9-C10-F11 32° | 0.086 |

COCSCF

| conformer | shape | energy above the lowest (eV) |
| --- | --- | --- |
| 1 | C1-O2-C3-S4 -74°; O2-C3-S4-C5 -67°; C3-S4-C5-F6 -74° | 0.000 |
| 2 | C1-O2-C3-S4 -66°; O2-C3-S4-C5 -57°; C3-S4-C5-F6 88° | 0.045 |
| 3 | C1-O2-C3-S4 70°; O2-C3-S4-C5 -103°; C3-S4-C5-F6 83° | 0.063 |
| 4 | C1-O2-C3-S4 -175°; O2-C3-S4-C5 66°; C3-S4-C5-F6 73° | 0.085 |
| 5 | C1-O2-C3-S4 179°; O2-C3-S4-C5 74°; C3-S4-C5-F6 -85° | 0.167 |

CS(=O)(=O)[C@]12CCCC[C@]1(/N=N/c1c[nH]cn1)OCCC2

| conformer | shape | energy above the lowest (eV) |
| --- | --- | --- |
| 1 | C1-S2-C5-C6 156°; C9-C10-N11-N12 -71°; N11-N12-C13-C14 -177°; S2 on C5 axial; C21 on C5 equatorial; N11 on C10 axial; O18 on C10 equatorial; S2 on C5 axial; C6 on C5 equatorial; C9 on C10 equatorial; N11 on C10 axial | 0.000 |
| 2 | C1-S2-C5-C6 155°; C9-C10-N11-N12 -81°; N11-N12-C13-C14 -6°; S2 on C5 axial; C21 on C5 equatorial; N11 on C10 axial; O18 on C10 equatorial; S2 on C5 axial; C6 on C5 equatorial; C9 on C10 equatorial; N11 on C10 axial | 0.025 |
| 3 | C1-S2-C5-C6 -68°; C9-C10-N11-N12 -71°; N11-N12-C13-C14 -177°; S2 on C5 axial; C21 on C5 equatorial; N11 on C10 axial; O18 on C10 equatorial; S2 on C5 axial; C6 on C5 equatorial; C9 on C10 equatorial; N11 on C10 axial | 0.093 |
| 4 | C1-S2-C5-C6 -44°; C9-C10-N11-N12 -82°; N11-N12-C13-C14 -178° | 0.131 |

CS(=O)(=O)[C@]12CCCC[C@@]1(/N=N/c1c[nH]cn1)OCCC2

| conformer | shape | energy above the lowest (eV) |
| --- | --- | --- |
| 1 | C1-S2-C5-C6 -160°; C9-C10-N11-N12 99°; N11-N12-C13-C14 20°; S2 on C5 axial; C21 on C5 equatorial; N11 on C10 equatorial; O18 on C10 axial; S2 on C5 equatorial; C6 on C5 axial; C9 on C10 equatorial; N11 on C10 axial | 0.000 |
| 2 | C1-S2-C5-C6 -166°; C9-C10-N11-N12 83°; N11-N12-C13-C14 174° | 0.089 |
| 3 | C1-S2-C5-C6 160°; C9-C10-N11-N12 115°; N11-N12-C13-C14 -27°; S2 on C5 equatorial; C21 on C5 axial; N11 on C10 axial; O18 on C10 equatorial; S2 on C5 axial; C6 on C5 equatorial; C9 on C10 axial; N11 on C10 equatorial | 0.127 |
| 4 | C1-S2-C5-C6 -168°; C9-C10-N11-N12 90°; N11-N12-C13-C14 177° | 0.151 |
| 5 | C1-S2-C5-C6 154°; C9-C10-N11-N12 -19°; N11-N12-C13-C14 175°; S2 on C5 equatorial; C21 on C5 axial; N11 on C10 axial; O18 on C10 equatorial; S2 on C5 axial; C6 on C5 equatorial; C9 on C10 axial; N11 on C10 equatorial | 0.203 |

CS[C@H](C=O)S(=O)(=O)c1nc2nc(S(N)(=O)=O)c(Br)nc2[nH]1

| conformer | shape | energy above the lowest (eV) |
| --- | --- | --- |
| 1 | C1-S2-C3-C4 53°; S2-C3-C4-O5 -115°; S2-C3-S6-O7 -73°; C3-S6-C9-N10 53°; N12-C13-S14-N15 0° | 0.000 |
| 2 | C1-S2-C3-C4 50°; S2-C3-C4-O5 12°; S2-C3-S6-O7 -171°; C3-S6-C9-N10 -58°; N12-C13-S14-N15 -1° | 0.020 |
| 3 | C1-S2-C3-C4 -155°; S2-C3-C4-O5 163°; S2-C3-S6-O7 78°; C3-S6-C9-N10 62°; N12-C13-S14-N15 0° | 0.039 |
| 4 | C1-S2-C3-C4 52°; S2-C3-C4-O5 -114°; S2-C3-S6-O7 61°; C3-S6-C9-N10 51°; N12-C13-S14-N15 -120° | 0.115 |
| 5 | C1-S2-C3-C4 50°; S2-C3-C4-O5 12°; S2-C3-S6-O7 53°; C3-S6-C9-N10 -54°; N12-C13-S14-N15 -118° | 0.136 |

OC[C@H]1CCC[C@H]1COc1ncns1

| conformer | shape | energy above the lowest (eV) |
| --- | --- | --- |
| 1 | H15-O1-C2-C3 67°; O1-C2-C3-C4 -175°; C6-C7-C8-O9 -85°; C7-C8-O9-C10 -79°; C8-O9-C10-N11 0°; hydrogen bond O1-H···N11 2.08 Å | 0.000 |
| 2 | H15-O1-C2-C3 -178°; O1-C2-C3-C4 177°; C6-C7-C8-O9 59°; C7-C8-O9-C10 179°; C8-O9-C10-N11 1° | 0.079 |
| 3 | H15-O1-C2-C3 177°; O1-C2-C3-C4 -59°; C6-C7-C8-O9 -178°; C7-C8-O9-C10 179°; C8-O9-C10-N11 1° | 0.094 |
| 4 | H15-O1-C2-C3 178°; O1-C2-C3-C4 -60°; C6-C7-C8-O9 -64°; C7-C8-O9-C10 178°; C8-O9-C10-N11 0° | 0.101 |
| 5 | H15-O1-C2-C3 -174°; O1-C2-C3-C4 -179°; C6-C7-C8-O9 63°; C7-C8-O9-C10 -102°; C8-O9-C10-N11 0° | 0.106 |